Conformers (computed, isolated molecules, atoms numbered as in the SMILES, hydrogens last, ±0.1 kcal/mol)

C=C[C@H](N/C=C\C(C)C)c1ccc(F)cc1

| conformer | shape | relative energy (kcal/mol) |
| --- | --- | --- |
| 1 | C1-C2-C3-N4 -118°; C2-C3-N4-C5 175°; C3-N4-C5-C6 -143°; C5-C6-C7-C8 -84°; C2-C3-C10-C11 81° | 0.00 |
| 2 | C1-C2-C3-N4 -124°; C2-C3-N4-C5 65°; C3-N4-C5-C6 146°; C5-C6-C7-C8 -152°; C2-C3-C10-C11 -98° | 0.15 |
| 3 | C1-C2-C3-N4 -124°; C2-C3-N4-C5 67°; C3-N4-C5-C6 147°; C5-C6-C7-C8 123°; C2-C3-C10-C11 74° | 0.49 |
| 4 | C1-C2-C3-N4 -117°; C2-C3-N4-C5 -62°; C3-N4-C5-C6 142°; C5-C6-C7-C8 -129°; C2-C3-C10-C11 161° | 1.13 |

C=C[C@H](N/C=C/C(F)(F)F)C(C)=O

| conformer | shape | relative energy (kcal/mol) |
| --- | --- | --- |
| 1 | C1-C2-C3-N4 9°; C2-C3-N4-C5 81°; C3-N4-C5-C6 -14°; C5-C6-C7-F8 -123°; C2-C3-C11-C12 -52° | 0.00 |
| 2 | C1-C2-C3-N4 -121°; C2-C3-N4-C5 71°; C3-N4-C5-C6 161°; C5-C6-C7-F8 -117°; C2-C3-C11-C12 -53° | 2.17 |
| 3 | C1-C2-C3-N4 18°; C2-C3-N4-C5 170°; C3-N4-C5-C6 13°; C5-C6-C7-F8 -116°; C2-C3-C11-C12 89° | 2.21 |
| 4 | C1-C2-C3-N4 -131°; C2-C3-N4-C5 169°; C3-N4-C5-C6 11°; C5-C6-C7-F8 2°; C2-C3-C11-C12 83° | 2.68 |
| 5 | C1-C2-C3-N4 -8°; C2-C3-N4-C5 173°; C3-N4-C5-C6 -8°; C5-C6-C7-F8 -5°; C2-C3-C11-C12 93° | 2.86 |

C=C[C@H](N/C=C/C(F)(F)F)C(N)=O

| conformer | shape | relative energy (kcal/mol) |
| --- | --- | --- |
| 1 | C1-C2-C3-N4 -130°; C2-C3-N4-C5 82°; C3-N4-C5-C6 -14°; C5-C6-C7-F8 -122°; C2-C3-C11-N12 -46°; hydrogen bond N4-H···O13 2.07 Å | 0.00 |
| 2 | C1-C2-C3-N4 -124°; C2-C3-N4-C5 72°; C3-N4-C5-C6 159°; C5-C6-C7-F8 -117°; C2-C3-C11-N12 -42° | 2.03 |
| 3 | C1-C2-C3-N4 12°; C2-C3-N4-C5 164°; C3-N4-C5-C6 16°; C5-C6-C7-F8 125°; C2-C3-C11-N12 96° | 2.16 |
| 4 | C1-C2-C3-N4 -14°; C2-C3-N4-C5 -61°; C3-N4-C5-C6 -12°; C5-C6-C7-F8 -2°; C2-C3-C11-N12 162° | 3.67 |

C=C[C@H](N/C=C\C(F)(F)F)C(N)=O

| conformer | shape | relative energy (kcal/mol) |
| --- | --- | --- |
| 1 | C1-C2-C3-N4 -126°; C2-C3-N4-C5 69°; C3-N4-C5-C6 164°; C5-C6-C7-F8 -122°; C2-C3-C11-N12 -43° | 0.00 |
| 2 | C1-C2-C3-N4 -10°; C2-C3-N4-C5 89°; C3-N4-C5-C6 -158°; C5-C6-C7-F8 -110°; C2-C3-C11-N12 139° | 0.17 |
| 3 | C1-C2-C3-N4 10°; C2-C3-N4-C5 170°; C3-N4-C5-C6 -158°; C5-C6-C7-F8 9°; C2-C3-C11-N12 100° | 1.00 |
| 4 | C1-C2-C3-N4 -126°; C2-C3-N4-C5 171°; C3-N4-C5-C6 -158°; C5-C6-C7-F8 10°; C2-C3-C11-N12 88° | 1.30 |
| 5 | C1-C2-C3-N4 13°; C2-C3-N4-C5 68°; C3-N4-C5-C6 158°; C5-C6-C7-F8 -122°; C2-C3-C11-N12 95° | 2.42 |